# Heats of reaction, computed (gas phase, 298.15 K, from a machine-learned potential, ±0.02 eV)

reaction                                                                     ΔH (eV)  ΔG (eV)  log10 K
CO[SiH2]C(F)F + chlorine, ClCl -> CO[SiH2]C(F)(F)Cl + hydrogen chloride, Cl  -1.425   -1.389   23.5
CO[SiH2]C(F)F + chlorine, ClCl -> FC(F)[SiH2]OCCl + hydrogen chloride, Cl    -1.335   -1.285   21.7
CO[SiH2]C(N)=O + water, O -> CO[SiH2]C(=O)O + ammonia, N                     0.078    0.105    -1.8
CO[SiH2]C(N)=O + chlorine, ClCl -> NC(=O)[SiH2]OCCl + hydrogen chloride, Cl  -1.368   -1.307   22.1